**Car of single atoms of O, O26, computed**

Start (Å):
O (-4.72, 0.13, -0.01); O (-3.38, 0.10, 0.04); O (-1.88, 0.06, 0.02); O (-0.63, -0.05, 0.01); O (0.84, -0.02, -0.04); O (2.33, 0.01, -0.04); O (3.58, 0.16, -0.01); O (4.68, 0.21, -0.05); O (4.74, 1.65, 0.04); O (3.59, 1.97, -0.04); O (2.24, 2.06, 0.04); O (1.48, 3.26, 0.07); O (0.55, 3.76, -0.09); O (-0.77, 3.82, 0.06); O (-1.98, 3.54, -0.02); O (-2.59, 2.29, 0.03); O (-3.78, 1.89, -0.11); O (-4.74, 1.33, 0.13); O (-1.53, -1.41, -0.08); O (-4.19, -1.43, -0.02); O (-3.42, -2.50, 0.04); O (-2.23, -2.60, -0.00); O (4.17, -1.45, -0.09); O (1.57, -1.48, -0.15); O (2.15, -2.51, 0.02); O (3.43, -2.51, -0.11)

Relaxed: 2 O3 and 10 O2
Energy released: 6850 kJ/mol, ±2%

Heated to 2200 K, 1.5 ps at each temperature: O3, 11 O2 (oxygen) and O

---

**Cube of single atoms of H and Li, H8Li10**

Start (Å):
H (1.39, 0.05, 0.08); Li (2.67, -0.03, 0.07); Li (3.01, 1.20, -0.04); H (2.86, 2.62, -0.03); H (1.88, 2.89, 0.07); Li (0.49, 3.01, -0.06); Li (-0.05, 2.05, -0.09); H (0.08, -0.02, 2.21); H (2.05, 0.12, 2.84); Li (2.89, 0.42, 2.90); Li (2.88, 1.86, 2.93); Li (2.68, 2.94, 2.86); H (1.21, 2.98, 2.93); Li (0.04, 2.81, 2.93); Li (-0.05, 1.39, 2.91); H (2.98, 0.02, 1.50); H (2.96, 2.91, 1.41); Li (-0.04, 2.96, 1.41)

Relaxed: H6Li10 and H2 (hydrogen)
Energy released: 857 kcal/mol, ±2%

Heated to 2200 K, 1.5 ps at each temperature: H3Li5, HLi3, 2 HLi and H2 (hydrogen)

---

**Spring of single atoms of Si, Si25**

Start (Å):
Si 2.60 -0.12 0.01
Si 1.93 1.52 0.24
Si 0.73 2.37 0.76
Si -0.98 2.43 0.97
Si -2.11 1.36 1.45
Si -2.58 -0.25 1.79
Si -2.00 -1.65 2.12
Si -0.42 -2.69 2.52
Si 1.13 -2.37 2.80
Si 2.32 -1.09 3.16
Si 2.54 0.40 3.44
Si 1.73 1.95 3.80
Si 0.25 2.65 4.10
Si -1.32 2.18 4.47
Si -2.46 0.94 4.90
Si -2.52 -0.77 5.24
Si -1.54 -2.00 5.65
Si -0.15 -2.62 5.99
Si 1.42 -2.09 6.17
Si 2.46 -0.61 6.64
Si 2.46 0.89 7.03
Si 1.41 2.28 7.44
Si -0.13 2.65 7.63
Si -1.67 1.92 8.01
Si -2.58 0.52 8.36

Relaxed: Si25
Energy released: 11928 kJ/mol, ±2%

Relaxed positions (Å):
Si 4.78 0.44 2.09
Si 3.77 2.71 2.00
Si 1.52 1.98 1.74
Si -0.71 2.44 1.48
Si -0.57 0.75 3.12
Si -3.26 0.50 3.49
Si -1.68 -1.34 3.56
Si -0.58 -3.35 2.85
Si 0.93 -1.56 3.41
Si 2.47 -0.08 2.23
Si 3.79 1.11 4.07
Si 2.44 3.41 3.83
Si 0.16 3.73 3.33
Si -1.56 1.54 5.18
Si -3.64 0.49 6.00
Si -3.96 -1.58 4.70
Si -0.70 -1.21 5.73
Si -2.02 -3.30 5.14
Si 0.47 -3.52 5.12
Si 1.67 -1.42 5.75
Si 1.48 0.69 4.58
Si 1.03 2.77 5.58
Si -1.03 3.87 5.37
Si -1.47 0.37 7.32
Si -2.79 -1.64 7.02

---

**Table of single atoms of Al, Cl and H, Al7H7Cl8**

Start (Å):
Cl -3.41 -2.25 0.05
H -1.76 -2.39 0.03
Al -0.26 -2.32 0.07
Cl 1.49 -2.31 -0.05
H 3.03 -2.33 -0.00
Al 3.48 -1.03 0.01
Cl 3.41 0.65 -0.06
H 3.38 2.32 0.08
Al 1.71 2.37 0.07
Cl 0.21 2.12 0.00
H -1.49 2.20 0.02
Al -3.06 2.29 -0.15
Cl -3.32 0.96 0.02
H -3.36 -0.70 0.03
Al -3.35 -2.22 -1.75
Cl -3.37 -2.22 -3.50
H -3.42 2.31 -1.68
Al -3.34 2.22 -3.28
Cl 3.52 -2.35 -1.74
H 3.49 -2.18 -3.42
Al 3.39 2.33 -1.69
Cl 3.37 2.20 -3.53

Relaxed: Al4H4Cl5, Al2H2Cl, HCl (hydrogen chloride) and AlCl
Energy released: 58.6 eV, ±2%

Heated to 2200 K, 1.5 ps at each temperature: AlH3, AlCl2, AlHCl, 2 HCl (hydrogen chloride), 3 AlCl and AlH